Acidities, computed (isolated molecules, 298.15 K, from a machine-learned potential, ±0.5 kcal/mol)

CC(=O)C=CP(C)(C)=O

{"ion_formed": "[CH2-]C(=O)C=CP(C)(C)=O", "atom": "C", "deprotonation_enthalpy_kcal_per_mol": 349.8}

CSc1cnccc1C(C)=O

{"ion_formed": "[CH2-]C(=O)c1ccncc1SC", "atom": "C", "deprotonation_enthalpy_kcal_per_mol": 352.5}

O=C(O)CC=Cc1cccc(O)c1

{"ion_formed": "O=C([O-])CC=Cc1cccc(O)c1", "atom": "O", "deprotonation_enthalpy_kcal_per_mol": 335.2}
{"ion_formed": "O=C(O)CC=Cc1cccc([O-])c1", "atom": "O", "deprotonation_enthalpy_kcal_per_mol": 342.2}
{"ion_formed": "O=C(O)[CH-]C=Cc1cccc(O)c1", "atom": "C", "deprotonation_enthalpy_kcal_per_mol": 342.3}